Conformers of C#C[C@H]1CCC[C@H](O)N1 (calculated, gas phase, atoms numbered as in the SMILES, hydrogens last, ±0.4 kJ/mol):

conformer: shape, energy above the lowest (kJ/mol)
1: C6-C7-O8-H19 -66°; C2 on C3 axial; O8 on C7 equatorial, 0.0
2: C6-C7-O8-H19 -171°; C2 on C3 equatorial; O8 on C7 axial, 5.8
3: C6-C7-O8-H19 78°; C2 on C3 axial; O8 on C7 equatorial, 11.8
4: C6-C7-O8-H19 -161°, 20.7
5: C6-C7-O8-H19 45°; C2 on C3 equatorial; O8 on C7 axial, 21.8